Geometry (computed, gas phase, Å, at the energy minimum):

37
C11H16F2N4O2S2
H 2.76 0.54 -3.83
N -1.55 -0.58 2.51
C -2.55 -1.17 3.20
C -0.09 -1.65 4.06
H -1.61 1.59 -2.10
S 1.10 -0.11 2.21
H 0.35 0.49 -3.47
H 2.73 0.44 -0.30
C 2.44 -0.56 -2.15
C 1.04 1.19 -2.99
H 1.80 -1.34 -2.58
H 0.92 -1.84 4.40
C -0.82 2.23 -1.71
H 2.06 -1.18 -0.11
H -2.12 -0.32 0.61
H -0.58 1.16 1.10
O -0.25 -2.03 -0.02
C -2.32 -1.97 4.29
H -3.14 -2.44 4.83
H 3.46 -0.94 -2.14
H -3.56 -0.98 2.85
N 2.40 0.68 -2.90
C -0.32 -0.82 2.95
H 1.03 1.82 0.92
H -2.76 -0.61 -0.94
N -1.08 -2.22 4.73
H 1.21 2.31 -1.19
H 1.06 2.11 -3.58
F -0.69 3.30 -2.55
O -0.75 -1.17 -2.29
F -1.22 2.74 -0.51
S -0.60 -0.94 -0.88
C 2.02 -0.27 -0.72
C 0.53 1.55 -1.59
C 0.45 0.90 0.86
N -1.99 -0.24 -0.40
C 0.63 0.36 -0.58

Structure: NS(=O)(=O)[C@@]1(CSc2cnccn2)CCNC[C@H]1C(F)F

36
C10H14Cl2N6O3S
C 2.44 2.43 -1.80
H 1.17 -3.78 0.32
H 3.46 2.14 -1.53
H 0.77 -0.18 0.92
C -0.62 -3.65 3.89
H -1.67 1.90 -3.76
C -0.93 1.27 -0.66
O -3.48 0.89 -1.23
H 2.42 4.06 -0.81
H 0.01 3.03 -1.17
O -2.44 3.12 -1.68
C -0.65 -0.22 -0.70
H 2.63 0.05 -0.72
H -0.66 -0.55 -1.73
S -2.39 1.70 -1.66
H -0.62 -4.45 4.62
Cl 2.01 2.36 0.90
N 0.15 2.03 -1.17
O 2.23 3.81 -1.72
N -1.34 -2.57 4.18
H 2.24 2.13 -2.83
H -1.91 -0.72 3.48
Cl -1.41 1.75 1.02
N -1.95 1.16 -3.14
H 0.68 -4.65 2.48
H -1.41 -0.74 -0.12
C 0.10 -3.77 2.70
C -1.33 -1.60 3.26
C 1.47 1.66 -0.91
N 1.68 0.29 -0.93
C 0.80 -2.78 0.55
N 1.11 -1.87 -0.30
N -0.68 -1.60 2.10
C 0.04 -2.70 1.82
C 0.73 -0.49 -0.12
H -2.65 0.54 -3.53

Structure: NS(=O)(=O)[C@@]1(Cl)C[C@@H](/N=C\c2ccncn2)N[C@@](Cl)(CO)N1